## Bonds broken and formed (calculated, gas phase, 298.15 K, bond dissociation enthalpies in kJ/mol, from a machine-learned potential, ±2 kJ/mol)

Clc1ncccn1 + water, O -> Oc1cnc(Cl)nc1 + hydrogen, [H][H]: ΔH 76.9 kJ/mol
  broken: C-H in Clc1ncccn1 483.1, O-H in water, O 496.4
  formed: C-O in Oc1cnc(Cl)nc1 467.2, H-H in hydrogen, [H][H] 435.4

FC(F)(F)c1ccc(-c2ccncn2)cc1 + chloromethane, CCl -> methane, C + FC(F)(F)c1ccc(-c2cc(Cl)ncn2)cc1: ΔH -27.0 kJ/mol
  broken: H-C in FC(F)(F)c1ccc(-c2ccncn2)cc1 448.3, C-Cl in chloromethane, CCl 349.7
  formed: H-C in methane, C 438.0, C-Cl in FC(F)(F)c1ccc(-c2cc(Cl)ncn2)cc1 387.0